A distorted molecule, computed forces (eV/Å, ±0.009) and positions (Å). Atoms in the order of the SMILES, hydrogens last

## C=C[C@@H](N/C=C\C(F)(F)F)NC(C)=O

Energy above the relaxed shape: 2.627 eV

25
forces, positions
C 0.007 0.023 -0.002 0.750 2.137 -2.366
C -0.011 0.040 0.073 0.330 2.245 -1.108
C 0.116 -0.007 -0.217 -0.317 1.148 -0.310
N -0.145 2.145 0.125 -0.229 -0.118 -0.991
C -0.115 8.125 0.775 -1.024 -1.157 -0.576
C -7.000 -12.294 2.765 -0.625 -2.271 -0.877
C 3.105 -0.109 -1.813 0.280 -3.124 -1.465
F -0.619 0.390 0.082 0.742 -4.178 -0.777
F 2.187 -0.039 -0.816 1.333 -2.298 -1.654
F -0.280 -0.103 0.278 -0.048 -3.590 -2.682
N -0.012 0.009 0.100 0.257 1.143 1.028
C 0.088 0.031 -0.065 -0.486 0.815 2.125
C -0.020 0.001 0.032 0.270 0.804 3.429
O -0.054 -0.039 -0.009 -1.680 0.584 2.052
H -0.005 -0.006 -0.002 0.634 1.223 -2.929
H -0.003 -0.010 -0.001 1.203 2.981 -2.865
H 0.007 0.011 -0.013 0.439 3.182 -0.576
H 0.000 0.006 0.002 -1.375 1.369 -0.162
H -0.016 0.005 0.049 0.691 -0.366 -1.315
H -0.026 -0.458 -0.023 -1.906 -0.837 -0.038
H 2.774 2.281 -1.323 -1.617 -3.154 -0.429
H 0.002 0.000 0.010 1.253 1.236 1.124
H 0.000 -0.005 0.001 0.431 1.829 3.762
H 0.004 0.002 -0.002 1.241 0.321 3.325
H 0.015 0.002 -0.007 -0.324 0.282 4.171